Computed positions (Å), relaxed molecules. Atoms in the order of the SMILES, hydrogens last

## O=C(O)[C@H](O)Nc1ccc([N+](=O)[O-])cc1

| atom | x (Å) | y (Å) | z (Å) |
| --- | --- | --- | --- |
| O1 | -1.016 | 0.700 | 3.804 |
| C2 | -1.283 | 1.552 | 3.003 |
| O3 | -1.897 | 2.688 | 3.322 |
| C4 | -0.909 | 1.439 | 1.519 |
| O5 | -1.785 | 2.226 | 0.726 |
| N6 | -0.919 | 0.063 | 1.160 |
| C7 | -0.139 | -0.393 | 0.100 |
| C8 | 0.203 | -1.750 | 0.040 |
| C9 | 0.954 | -2.238 | -1.011 |
| C10 | 1.369 | -1.361 | -2.005 |
| N11 | 2.164 | -1.873 | -3.120 |
| O12 | 2.533 | -1.073 | -3.968 |
| O13 | 2.414 | -3.070 | -3.137 |
| C14 | 1.042 | -0.017 | -1.970 |
| C15 | 0.281 | 0.469 | -0.918 |
| H16 | -2.092 | 3.152 | 2.493 |
| H17 | 0.076 | 1.901 | 1.389 |
| H18 | -2.540 | 1.668 | 0.511 |
| H19 | -0.929 | -0.536 | 1.974 |
| H20 | -0.124 | -2.417 | 0.826 |
| H21 | 1.228 | -3.279 | -1.071 |
| H22 | 1.376 | 0.633 | -2.764 |
| H23 | -0.006 | 1.510 | -0.902 |

## O/C(=C/OC(F)(F)F)CBr

| atom | x (Å) | y (Å) | z (Å) |
| --- | --- | --- | --- |
| O1 | 0.410 | -0.845 | 2.236 |
| C2 | 0.405 | -0.532 | 0.911 |
| C3 | -0.767 | -0.321 | 0.316 |
| O4 | -0.816 | -0.189 | -1.069 |
| C5 | -1.594 | 0.821 | -1.513 |
| F6 | -1.581 | 0.789 | -2.830 |
| F7 | -1.155 | 2.010 | -1.108 |
| F8 | -2.855 | 0.704 | -1.095 |
| C9 | 1.704 | -0.545 | 0.194 |
| Br10 | 2.956 | 0.669 | 1.082 |
| H11 | 1.217 | -0.488 | 2.623 |
| H12 | -1.709 | -0.342 | 0.839 |
| H13 | 1.607 | -0.208 | -0.829 |
| H14 | 2.178 | -1.521 | 0.241 |